**Reaction enthalpies from bond strengths (calculated, isolated molecules, 298.15 K, bond dissociation enthalpies in kcal/mol, ±0.6 kcal/mol)**

Cc1cccc(C=CCN)c1 + O → Cc1cccc(O)c1 + C=CCN; broken C-C in Cc1cccc(C=CCN)c1 116.5, O-H in O 118.6; formed C-O in Cc1cccc(O)c1 111.3, C-H in C=CCN 111.3; ΔH 235.1 - 222.6 = 12.5 kcal/mol

FC(F)(F)c1cccc(C=CCCl)c1 + ClCl → Cl + FC(F)(F)c1cccc(C=CC(Cl)Cl)c1; broken H-C in FC(F)(F)c1cccc(C=CCCl)c1 79.8, Cl-Cl in ClCl 57.8; formed H-Cl in Cl 103.0, C-Cl in FC(F)(F)c1cccc(C=CC(Cl)Cl)c1 61.1; ΔH 137.6 - 164.1 = -26.5 kcal/mol